Calculated conformers of CC(=O)c1cncc(N[C@H]2CCCNC2)n1 (isolated molecules, atoms numbered as in the SMILES, hydrogens last, ±0.4 kJ/mol)

conformer: shape, relative energy (kJ/mol)
- 1: C1-C2-C4-C5 179°; C7-C8-N9-C10 -169°; C8-N9-C10-C11 73°; N9 on C10 equatorial, 0.00
- 2: C1-C2-C4-C5 178°; C7-C8-N9-C10 -19°; C8-N9-C10-C11 170°; N9 on C10 equatorial, 2.54
- 3: C1-C2-C4-C5 179°; C7-C8-N9-C10 21°; C8-N9-C10-C11 65°; N9 on C10 equatorial, 2.93
- 4: C1-C2-C4-C5 -179°; C7-C8-N9-C10 170°; C8-N9-C10-C11 81°; N9 on C10 axial, 4.61
- 5: C1-C2-C4-C5 -180°; C7-C8-N9-C10 172°; C8-N9-C10-C11 -58°; N9 on C10 equatorial, 8.55